# Reaction enthalpies from bond strengths (calculated, gas phase, 298.15 K, bond dissociation enthalpies in kJ/mol, ±3 kJ/mol)

CC(=O)c1cc(CO)nc(-c2ccccc2)c1 + hydrogen chloride, Cl → acetyl chloride, CC(=O)Cl + OCc1cccc(-c2ccccc2)n1
Broken: C-C in CC(=O)c1cc(CO)nc(-c2ccccc2)c1 402.7, Cl-H in hydrogen chloride, Cl 431.1
Formed: C-Cl in acetyl chloride, CC(=O)Cl 352.4, C-H in OCc1cccc(-c2ccccc2)n1 469.6
ΔH = 833.8 - 822.0 = 11.8 kJ/mol